Electron affinities of radicals (calculated, isolated molecules, 298.15 K, ±2 kJ/mol):

radical	anion	electron affinity (kJ/mol)
CC(C)c1ccc(C[NH])cn1	CC(C)c1ccc(C[NH-])cn1	110